**Conformers, computed (isolated molecules, atoms numbered as in the SMILES, hydrogens last, from a machine-learned potential, ±0.4 kJ/mol)**

N#Cc1ccc(CC(=O)/N=C/[C@H]2CO2)cc1

conformer	shape	relative energy (kJ/mol)
1	C5-C6-C7-C8 -97°; C6-C7-C8-O9 -108°; C7-C8-N10-C11 -119°; N10-C11-C12-C13 148°	0.00
2	C5-C6-C7-C8 -90°; C6-C7-C8-O9 -112°; C7-C8-N10-C11 -124°; N10-C11-C12-C13 147°	0.12
3	C5-C6-C7-C8 76°; C6-C7-C8-O9 -113°; C7-C8-N10-C11 -127°; N10-C11-C12-C13 146°	0.17
4	C5-C6-C7-C8 98°; C6-C7-C8-O9 90°; C7-C8-N10-C11 -139°; N10-C11-C12-C13 146°	1.74
5	C5-C6-C7-C8 -113°; C6-C7-C8-O9 -11°; C7-C8-N10-C11 -131°; N10-C11-C12-C13 149°	1.94

N#Cc1ccc(CC(=O)/N=C\[C@H]2CO2)cc1

conformer	shape	relative energy (kJ/mol)
1	C5-C6-C7-C8 -84°; C6-C7-C8-O9 -157°; C7-C8-N10-C11 -104°; N10-C11-C12-C13 -54°	0.00
2	C5-C6-C7-C8 -96°; C6-C7-C8-O9 -109°; C7-C8-N10-C11 -104°; N10-C11-C12-C13 136°	1.67
3	C5-C6-C7-C8 114°; C6-C7-C8-O9 27°; C7-C8-N10-C11 122°; N10-C11-C12-C13 145°	8.69

N#Cc1ccc(CC(=O)/N=C/C=O)cc1

conformer	shape	relative energy (kJ/mol)
1	C5-C6-C7-C8 72°; C6-C7-C8-O9 -106°; C7-C8-N10-C11 -102°; N10-C11-C12-O13 -177°	0.00
2	C5-C6-C7-C8 104°; C6-C7-C8-O9 102°; C7-C8-N10-C11 101°; N10-C11-C12-O13 177°	0.07
3	C5-C6-C7-C8 -100°; C6-C7-C8-O9 -92°; C7-C8-N10-C11 131°; N10-C11-C12-O13 177°	2.86

N#Cc1ccc(CC(=O)/N=C\C=O)cc1

conformer	shape	relative energy (kJ/mol)
1	C5-C6-C7-C8 81°; C6-C7-C8-O9 -104°; C7-C8-N10-C11 -101°; N10-C11-C12-O13 174°	0.00
2	C5-C6-C7-C8 -95°; C6-C7-C8-O9 168°; C7-C8-N10-C11 103°; N10-C11-C12-O13 -15°	4.77
3	C5-C6-C7-C8 94°; C6-C7-C8-O9 -161°; C7-C8-N10-C11 -104°; N10-C11-C12-O13 15°	4.77
4	C5-C6-C7-C8 -78°; C6-C7-C8-O9 -16°; C7-C8-N10-C11 -101°; N10-C11-C12-O13 16°	5.95
5	C5-C6-C7-C8 -64°; C6-C7-C8-O9 83°; C7-C8-N10-C11 -101°; N10-C11-C12-O13 15°	8.46

N#Cc1ccc(CC(=O)/N=C/O)cc1

conformer	shape	relative energy (kJ/mol)
1	C5-C6-C7-C8 -94°; C6-C7-C8-O9 -111°; C7-C8-N10-C11 -147°; N10-C11-O12-H20 2°	0.00
2	C5-C6-C7-C8 -95°; C6-C7-C8-O9 -117°; C7-C8-N10-C11 -152°; N10-C11-O12-H20 1°	0.13

N#Cc1ccc(CC(=O)/N=C/[SiH3])cc1

conformer	shape	relative energy (kJ/mol)
1	C5-C6-C7-C8 81°; C6-C7-C8-O9 -122°; C7-C8-N10-C11 -124°	0.00
2	C5-C6-C7-C8 -74°; C6-C7-C8-O9 108°; C7-C8-N10-C11 114°	0.08
3	C5-C6-C7-C8 -79°; C6-C7-C8-O9 125°; C7-C8-N10-C11 126°	0.10
4	C5-C6-C7-C8 -92°; C6-C7-C8-O9 -126°; C7-C8-N10-C11 -131°	2.21
5	C5-C6-C7-C8 82°; C6-C7-C8-O9 -89°; C7-C8-N10-C11 140°	2.48